**Geometry (calculated, gas phase, Å, at the energy minimum)**

20
C7H8ClN3O
C 0.1612 0.1705 0.2441
H 1.5951 1.3638 -1.9822
N 0.3441 -0.4074 1.4524
H -0.1158 1.7626 -1.7954
C 0.8633 1.8648 -1.3430
H 2.0543 2.8030 0.7601
C -2.2745 -1.8679 -1.4861
H 1.5991 1.5471 1.9268
Cl -0.1497 -2.2164 3.2438
H 1.1231 2.9178 -1.2712
H -2.2361 -1.2724 -2.4114
O -2.9891 -2.8314 -1.3615
C -0.3777 -1.4749 1.7003
N 0.8507 1.3067 -0.0052
C 1.8968 1.7367 0.9023
C -1.3652 -1.3760 -0.4057
H 2.8367 1.2123 0.7115
H -1.8711 -2.9124 1.0270
N -0.6592 -0.2918 -0.7171
C -1.2858 -2.0348 0.8104

Structure: CN(C)c1nc(Cl)cc(C=O)n1